# Isomers (calculated, isolated molecules, 298.15 K)

## C9H19NO2 (±2 kJ/mol)

| isomer | relative enthalpy (kJ/mol) |
| --- | --- |
| CC(C)(C)[C@@H]1CCCO[C@H]1NO | 98 |
| CO[C@@H]1CCCC[C@@H](CCO)N1 | 14 |
| CCOC[C@@H](O)[C@@H]1CCCNC1 | 2 |
| OCC[C@@H]1CCCCN1CCO | 0 |
| COCCO[C@@H]1CC[C@H](CN)C1 | 51 |
| OCC[C@@H]1CCCCC[C@H]1NO | 103 |
| CC(C)(CCCO)N1CCOC1 | 29 |
| CN[C@@]1(OC)CC[C@H](CCO)C1 | 14 |

## C9H11N3O (±2 kJ/mol)

| isomer | relative enthalpy (kJ/mol) |
| --- | --- |
| C=C(C)NC(=O)Nc1ccncc1 | 4 |
| CC(=O)Nc1ccc(C2CC2)nn1 | 124 |
| NC/C=N/C(=O)Cc1ccncc1 | 77 |
| O=C(Nc1ccncc1)C1CNC1 | 88 |
| NC(=O)/C=N/Cc1ccc(N)cc1 | 0 |
| c1cc2c(nn1)[C@@H]1CCN[C@@H]1CO2 | 151 |

## C11H10FN (±1 kJ/mol)

| isomer | relative enthalpy (kJ/mol) |
| --- | --- |
| C/C(=C/c1ccc(F)cc1)CC#N | 0 |
| C/C(=C\c1ccc(F)cc1)CC#N | 1 |